## Enthalpies of isomers of C7H11NO (calculated, gas phase, 298.15 K, ±0.19 kcal/mol)

isomer: relative enthalpy (kcal/mol)
C=CC(C=C)N/C=C\O: 0.0
C=CC(C=C)N/C=C/O: 4.4